Computed enthalpies of homolysis (gas phase, 298.15 K, ±2 kJ/mol)

**CC(=O)Nc1ccccn1 (2-acetamidopyridine)**

| bond | radicals formed | enthalpy of homolysis (kJ/mol) |
| --- | --- | --- |
| C-N | C[C]=O (acetyl radical) + [NH]c1ccccn1 | 366 |
| C-C | [CH3] (methyl radical) + O=[C]Nc1ccccn1 | 371 |
| C-H | [CH2]C(=O)Nc1ccccn1 + [H] (hydrogen atom) | 410 |
| N-H | CC(=O)[N]c1ccccn1 + [H] (hydrogen atom) | 438 |
| C-H | CC(=O)Nc1ccc[c]n1 + [H] (hydrogen atom) | 452 |
| C-N | CC([NH])=O + [c]1ccccn1 | 464 |
| C-H | CC(=O)Nc1c[c]ccn1 + [H] (hydrogen atom) | 470 |
| C-H | CC(=O)Nc1[c]cccn1 + [H] (hydrogen atom) | 478 |
| C-H | CC(=O)Nc1cc[c]cn1 + [H] (hydrogen atom) | 478 |

**O=[N+]([O-])C1CCN=N1**

| bond | radicals formed | enthalpy of homolysis (kJ/mol) |
| --- | --- | --- |
| C-N | O=[N+][O-] + [CH]1CCN=N1 | 186 |
| C-H | O=[N+]([O-])C1C[CH]N=N1 + [H] (hydrogen atom) | 363 |
| C-H | O=[N+]([O-])[C]1CCN=N1 + [H] (hydrogen atom) | 372 |
| C-H | O=[N+]([O-])C1[CH]CN=N1 + [H] (hydrogen atom) | 417 |